**Electron affinities of radicals, computed (isolated molecules, 298.15 K, from a machine-learned potential, ±0.02 eV)**

| radical | anion | electron affinity (eV) |
| --- | --- | --- |
| C=CCC=CC(=O)[CH]N | C=CCC=CC(=O)[CH-]N | 1.351 |
| C=CCC=CC(=O)C[NH] | C=CCC=CC(=O)C[NH-] | 1.466 |
| CN(C)C(COc1ccccc1)=N[O] | CN(C)C(COc1ccccc1)=N[O-] | 1.947 |